Calculated bond dissociation enthalpy by substituent (isolated molecules, 298.15 K, from a machine-learned potential, ±0.6 kcal/mol):

| substituent | molecule | product | bond dissociation enthalpy (kcal/mol) |
| --- | --- | --- | --- |
| aminomethyl | N#Cc1ccc2c(CN)c[nH]c2c1 | N#Cc1[c]c2[nH]cc(CN)c2cc1 + [H] | 115.1 |
| dimethylamino | CN(C)c1c[nH]c2cc(C#N)ccc12 | CN(C)c1c[nH]c2[c]c(C#N)ccc12 + [H] | 115.2 |
| methylthio | CSc1c[nH]c2cc(C#N)ccc12 | CSc1c[nH]c2[c]c(C#N)ccc12 + [H] | 115.2 |
| phenyl | N#Cc1ccc2c(-c3ccccc3)c[nH]c2c1 | N#Cc1[c]c2[nH]cc(-c3ccccc3)c2cc1 + [H] | 115.2 |
| amino | N#Cc1ccc2c(N)c[nH]c2c1 | N#Cc1[c]c2[nH]cc(N)c2cc1 + [H] | 115.2 |
| vinyl | C=Cc1c[nH]c2cc(C#N)ccc12 | C=Cc1c[nH]c2[c]c(C#N)ccc12 + [H] | 115.2 |
| H | N#Cc1ccc2cc[nH]c2c1 | N#Cc1[c]c2[nH]ccc2cc1 + [H] | 115.2 |
| mercapto | N#Cc1ccc2c(S)c[nH]c2c1 | N#Cc1[c]c2[nH]cc(S)c2cc1 + [H] | 115.3 |
| methoxy | COc1c[nH]c2cc(C#N)ccc12 | COc1c[nH]c2[c]c(C#N)ccc12 + [H] | 115.4 |
| hydroxy | N#Cc1ccc2c(O)c[nH]c2c1 | N#Cc1[c]c2[nH]cc(O)c2cc1 + [H] | 115.4 |
| carbamoyl | N#Cc1ccc2c(C(N)=O)c[nH]c2c1 | N#Cc1[c]c2[nH]cc(C(N)=O)c2cc1 + [H] | 115.4 |
| acetamido | CC(=O)Nc1c[nH]c2cc(C#N)ccc12 | CC(=O)Nc1c[nH]c2[c]c(C#N)ccc12 + [H] | 115.4 |
| methoxycarbonyl | COC(=O)c1c[nH]c2cc(C#N)ccc12 | COC(=O)c1c[nH]c2[c]c(C#N)ccc12 + [H] | 115.4 |
| acetoxy | CC(=O)Oc1c[nH]c2cc(C#N)ccc12 | CC(=O)Oc1c[nH]c2[c]c(C#N)ccc12 + [H] | 115.5 |
| chloro | N#Cc1ccc2c(Cl)c[nH]c2c1 | N#Cc1[c]c2[nH]cc(Cl)c2cc1 + [H] | 115.5 |
| carboxy | N#Cc1ccc2c(C(=O)O)c[nH]c2c1 | N#Cc1[c]c2[nH]cc(C(=O)O)c2cc1 + [H] | 115.5 |
| fluoro | N#Cc1ccc2c(F)c[nH]c2c1 | N#Cc1[c]c2[nH]cc(F)c2cc1 + [H] | 115.5 |
| methylsulfonyl | CS(=O)(=O)c1c[nH]c2cc(C#N)ccc12 | CS(=O)(=O)c1c[nH]c2[c]c(C#N)ccc12 + [H] | 115.6 |
| cyano | N#Cc1ccc2c(C#N)c[nH]c2c1 | N#Cc1[c]c2[nH]cc(C#N)c2cc1 + [H] | 115.8 |
| nitro | N#Cc1ccc2c([N+](=O)[O-])c[nH]c2c1 | N#Cc1[c]c2[nH]cc([N+](=O)[O-])c2cc1 + [H] | 115.8 |